## Bond dissociation enthalpies, computed (gas phase, 298.15 K, some bonds left out, ±0.5 kcal/mol)

### CC(C)(C)C1CCN(O)C(=O)C1

{"bond": "C-H", "radicals_formed": "[CH2]C(C)(C)C1CCN(O)C(=O)C1 + hydrogen atom ([H])", "bond_dissociation_enthalpy_kcal_per_mol": 101.6}
{"bond": "C-H", "radicals_formed": "CC(C)(C)C1[CH]CN(O)C(=O)C1 + hydrogen atom ([H])", "bond_dissociation_enthalpy_kcal_per_mol": 99.8}
{"bond": "C-H", "radicals_formed": "CC(C)(C)[C]1CCN(O)C(=O)C1 + hydrogen atom ([H])", "bond_dissociation_enthalpy_kcal_per_mol": 97.4}
{"bond": "C-H", "radicals_formed": "CC(C)(C)C1[CH]C(=O)N(O)CC1 + hydrogen atom ([H])", "bond_dissociation_enthalpy_kcal_per_mol": 93.5}
{"bond": "C-H", "radicals_formed": "CC(C)(C)C1C[CH]N(O)C(=O)C1 + hydrogen atom ([H])", "bond_dissociation_enthalpy_kcal_per_mol": 91.7}
{"bond": "C-C", "radicals_formed": "methyl radical ([CH3]) + C[C](C)C1CCN(O)C(=O)C1", "bond_dissociation_enthalpy_kcal_per_mol": 86.1}
{"bond": "C-C", "radicals_formed": "tert-butyl radical (C[C](C)C) + O=C1C[CH]CCN1O", "bond_dissociation_enthalpy_kcal_per_mol": 84.1}
{"bond": "O-H", "radicals_formed": "CC(C)(C)C1CCN([O])C(=O)C1 + hydrogen atom ([H])", "bond_dissociation_enthalpy_kcal_per_mol": 83.6}
{"bond": "N-O", "radicals_formed": "CC(C)(C)C1CC[N]C(=O)C1 + hydroxyl radical ([OH])", "bond_dissociation_enthalpy_kcal_per_mol": 71.9}

### C=CC(O)S

{"bond": "C-H", "radicals_formed": "[CH]=CC(O)S + hydrogen atom ([H])", "bond_dissociation_enthalpy_kcal_per_mol": 112.0}
{"bond": "C-H", "radicals_formed": "C=[C]C(O)S + hydrogen atom ([H])", "bond_dissociation_enthalpy_kcal_per_mol": 109.9}
{"bond": "O-H", "radicals_formed": "C=CC([O])S + hydrogen atom ([H])", "bond_dissociation_enthalpy_kcal_per_mol": 104.0}
{"bond": "C-C", "radicals_formed": "vinyl radical ([CH]=C) + O[CH]S", "bond_dissociation_enthalpy_kcal_per_mol": 94.6}
{"bond": "S-H", "radicals_formed": "C=CC(O)[S] + hydrogen atom ([H])", "bond_dissociation_enthalpy_kcal_per_mol": 87.9}
{"bond": "C-H", "radicals_formed": "C=C[C](O)S + hydrogen atom ([H])", "bond_dissociation_enthalpy_kcal_per_mol": 79.9}
{"bond": "C-O", "radicals_formed": "C=C[CH]S + hydroxyl radical ([OH])", "bond_dissociation_enthalpy_kcal_per_mol": 78.5}
{"bond": "C-S", "radicals_formed": "C=C[CH]O + sulfanyl radical ([SH])", "bond_dissociation_enthalpy_kcal_per_mol": 57.0}

### COc1nscc1F

{"bond": "C-F", "radicals_formed": "COc1[c]csn1 + fluorine atom ([F])", "bond_dissociation_enthalpy_kcal_per_mol": 124.1}
{"bond": "C-H", "radicals_formed": "COc1ns[c]c1F + hydrogen atom ([H])", "bond_dissociation_enthalpy_kcal_per_mol": 118.5}
{"bond": "C-O", "radicals_formed": "methoxy radical (C[O]) + Fc1[c]nsc1", "bond_dissociation_enthalpy_kcal_per_mol": 105.1}
{"bond": "C-H", "radicals_formed": "[CH2]Oc1nscc1F + hydrogen atom ([H])", "bond_dissociation_enthalpy_kcal_per_mol": 99.2}
{"bond": "C-O", "radicals_formed": "methyl radical ([CH3]) + [O]c1nscc1F", "bond_dissociation_enthalpy_kcal_per_mol": 68.4}

### C=CC1CN(NC(C)=O)CCO1

{"bond": "C-H", "radicals_formed": "[CH]=CC1CN(NC(C)=O)CCO1 + hydrogen atom ([H])", "bond_dissociation_enthalpy_kcal_per_mol": 112.0}
{"bond": "C-H", "radicals_formed": "C=[C]C1CN(NC(C)=O)CCO1 + hydrogen atom ([H])", "bond_dissociation_enthalpy_kcal_per_mol": 109.9}
{"bond": "C-C", "radicals_formed": "vinyl radical ([CH]=C) + CC(=O)NN1C[CH]OCC1", "bond_dissociation_enthalpy_kcal_per_mol": 99.9}
{"bond": "C-H", "radicals_formed": "[CH2]C(=O)NN1CCOC(C=C)C1 + hydrogen atom ([H])", "bond_dissociation_enthalpy_kcal_per_mol": 99.2}
{"bond": "C-H", "radicals_formed": "C=CC1CN(NC(C)=O)C[CH]O1 + hydrogen atom ([H])", "bond_dissociation_enthalpy_kcal_per_mol": 98.6}
{"bond": "C-H", "radicals_formed": "C=CC1[CH]N(NC(C)=O)CCO1 + hydrogen atom ([H])", "bond_dissociation_enthalpy_kcal_per_mol": 95.6}
{"bond": "C-H", "radicals_formed": "C=CC1CN(NC(C)=O)[CH]CO1 + hydrogen atom ([H])", "bond_dissociation_enthalpy_kcal_per_mol": 95.0}
{"bond": "C-C", "radicals_formed": "C=CC1CN(N[C]=O)CCO1 + methyl radical ([CH3])", "bond_dissociation_enthalpy_kcal_per_mol": 87.8}
{"bond": "N-H", "radicals_formed": "C=CC1CN([N]C(C)=O)CCO1 + hydrogen atom ([H])", "bond_dissociation_enthalpy_kcal_per_mol": 84.4}
{"bond": "C-H", "radicals_formed": "C=C[C]1CN(NC(C)=O)CCO1 + hydrogen atom ([H])", "bond_dissociation_enthalpy_kcal_per_mol": 82.9}
{"bond": "C-N", "radicals_formed": "C=CC1CN([NH])CCO1 + acetyl radical (C[C]=O)", "bond_dissociation_enthalpy_kcal_per_mol": 76.3}
{"bond": "N-N", "radicals_formed": "C=CC1C[N]CCO1 + CC([NH])=O", "bond_dissociation_enthalpy_kcal_per_mol": 71.6}

### C#CCC1C=N1

{"bond": "C-H", "radicals_formed": "[C]#CCC1C=N1 + hydrogen atom ([H])", "bond_dissociation_enthalpy_kcal_per_mol": 133.4}
{"bond": "C-H", "radicals_formed": "C#CC[C]1C=N1 + hydrogen atom ([H])", "bond_dissociation_enthalpy_kcal_per_mol": 103.0}
{"bond": "C-H", "radicals_formed": "C#CCC1[C]=N1 + hydrogen atom ([H])", "bond_dissociation_enthalpy_kcal_per_mol": 99.6}
{"bond": "C-H", "radicals_formed": "C#C[CH]C1C=N1 + hydrogen atom ([H])", "bond_dissociation_enthalpy_kcal_per_mol": 84.7}
{"bond": "C-C", "radicals_formed": "C#C[CH2] + [CH]1C=N1", "bond_dissociation_enthalpy_kcal_per_mol": 82.4}

### C=Cc1cccc(C(C)=O)c1

{"bond": "C-C", "radicals_formed": "vinyl radical ([CH]=C) + CC(=O)c1c[c]ccc1", "bond_dissociation_enthalpy_kcal_per_mol": 115.9}
{"bond": "C-H", "radicals_formed": "C=Cc1c[c]cc(C(C)=O)c1 + hydrogen atom ([H])", "bond_dissociation_enthalpy_kcal_per_mol": 112.8}
{"bond": "C-H", "radicals_formed": "C=Cc1[c]ccc(C(C)=O)c1 + hydrogen atom ([H])", "bond_dissociation_enthalpy_kcal_per_mol": 112.3}
{"bond": "C-H", "radicals_formed": "C=Cc1cc[c]c(C(C)=O)c1 + hydrogen atom ([H])", "bond_dissociation_enthalpy_kcal_per_mol": 112.2}
{"bond": "C-H", "radicals_formed": "[CH]=Cc1cccc(C(C)=O)c1 + hydrogen atom ([H])", "bond_dissociation_enthalpy_kcal_per_mol": 112.0}
{"bond": "C-H", "radicals_formed": "C=Cc1[c]c(C(C)=O)ccc1 + hydrogen atom ([H])", "bond_dissociation_enthalpy_kcal_per_mol": 111.3}
{"bond": "C-H", "radicals_formed": "C=[C]c1cccc(C(C)=O)c1 + hydrogen atom ([H])", "bond_dissociation_enthalpy_kcal_per_mol": 103.4}
{"bond": "C-C", "radicals_formed": "C=Cc1c[c]ccc1 + acetyl radical (C[C]=O)", "bond_dissociation_enthalpy_kcal_per_mol": 97.7}
{"bond": "C-H", "radicals_formed": "[CH2]C(=O)c1cccc(C=C)c1 + hydrogen atom ([H])", "bond_dissociation_enthalpy_kcal_per_mol": 96.6}
{"bond": "C-C", "radicals_formed": "C=Cc1cccc([C]=O)c1 + methyl radical ([CH3])", "bond_dissociation_enthalpy_kcal_per_mol": 85.0}

### CC(=O)Nc1cncc([N+](=O)[O-])c1

{"bond": "C-H", "radicals_formed": "CC(=O)Nc1[c]c([N+](=O)[O-])cnc1 + hydrogen atom ([H])", "bond_dissociation_enthalpy_kcal_per_mol": 115.7}
{"bond": "C-H", "radicals_formed": "CC(=O)Nc1cn[c]c([N+](=O)[O-])c1 + hydrogen atom ([H])", "bond_dissociation_enthalpy_kcal_per_mol": 110.3}
{"bond": "C-N", "radicals_formed": "CC([NH])=O + O=[N+]([O-])c1c[c]cnc1", "bond_dissociation_enthalpy_kcal_per_mol": 110.2}
{"bond": "C-H", "radicals_formed": "CC(=O)Nc1[c]ncc([N+](=O)[O-])c1 + hydrogen atom ([H])", "bond_dissociation_enthalpy_kcal_per_mol": 106.7}
{"bond": "N-H", "radicals_formed": "CC(=O)[N]c1cncc([N+](=O)[O-])c1 + hydrogen atom ([H])", "bond_dissociation_enthalpy_kcal_per_mol": 98.8}
{"bond": "C-H", "radicals_formed": "[CH2]C(=O)Nc1cncc([N+](=O)[O-])c1 + hydrogen atom ([H])", "bond_dissociation_enthalpy_kcal_per_mol": 98.1}
{"bond": "C-C", "radicals_formed": "methyl radical ([CH3]) + O=[C]Nc1cncc([N+](=O)[O-])c1", "bond_dissociation_enthalpy_kcal_per_mol": 89.4}
{"bond": "C-N", "radicals_formed": "acetyl radical (C[C]=O) + [NH]c1cncc([N+](=O)[O-])c1", "bond_dissociation_enthalpy_kcal_per_mol": 84.6}
{"bond": "C-N", "radicals_formed": "CC(=O)Nc1c[c]cnc1 + O=[N+][O-]", "bond_dissociation_enthalpy_kcal_per_mol": 71.0}

### C=CCC(C)(C)O

{"bond": "C-H", "radicals_formed": "[CH]=CCC(C)(C)O + hydrogen atom ([H])", "bond_dissociation_enthalpy_kcal_per_mol": 111.3}
{"bond": "C-H", "radicals_formed": "C=[C]CC(C)(C)O + hydrogen atom ([H])", "bond_dissociation_enthalpy_kcal_per_mol": 107.3}
{"bond": "O-H", "radicals_formed": "C=CCC(C)(C)[O] + hydrogen atom ([H])", "bond_dissociation_enthalpy_kcal_per_mol": 107.2}
{"bond": "C-H", "radicals_formed": "[CH2]C(C)(O)CC=C + hydrogen atom ([H])", "bond_dissociation_enthalpy_kcal_per_mol": 102.4}
{"bond": "C-C", "radicals_formed": "vinyl radical ([CH]=C) + [CH2]C(C)(C)O", "bond_dissociation_enthalpy_kcal_per_mol": 102.0}
{"bond": "C-O", "radicals_formed": "C=CC[C](C)C + hydroxyl radical ([OH])", "bond_dissociation_enthalpy_kcal_per_mol": 97.3}
{"bond": "C-H", "radicals_formed": "C=C[CH]C(C)(C)O + hydrogen atom ([H])", "bond_dissociation_enthalpy_kcal_per_mol": 88.4}
{"bond": "C-C", "radicals_formed": "C=CC[C](C)O + methyl radical ([CH3])", "bond_dissociation_enthalpy_kcal_per_mol": 85.5}
{"bond": "C-C", "radicals_formed": "allyl radical ([CH2]C=C) + C[C](C)O", "bond_dissociation_enthalpy_kcal_per_mol": 72.0}